**Computed conformers (gas phase, atoms numbered as in the SMILES, hydrogens last, ±0.004 eV)**

**C[C@H](c1ccccc1)[C@H](S)C(C)(C)C**

conformer: shape | ΔE (eV)
1: C1-C2-C3-C4 152°; C1-C2-C9-S10 63°; C2-C9-S10-H25 68°; C2-C9-C11-C12 -41° | 0.000
2: C1-C2-C3-C4 126°; C1-C2-C9-S10 33°; C2-C9-S10-H25 156°; C2-C9-C11-C12 178° | 0.034
3: C1-C2-C3-C4 -47°; C1-C2-C9-S10 37°; C2-C9-S10-H25 155°; C2-C9-C11-C12 57° | 0.036
4: C1-C2-C3-C4 -64°; C1-C2-C9-S10 -51°; C2-C9-S10-H25 169°; C2-C9-C11-C12 170° | 0.088
5: C1-C2-C3-C4 -69°; C1-C2-C9-S10 -49°; C2-C9-S10-H25 69°; C2-C9-C11-C12 178° | 0.102

**C[C@H](c1ccccc1)[C@@H](S)C(C)(C)C**

1: C1-C2-C3-C4 -53°; C1-C2-C9-S10 61°; C2-C9-S10-H25 70°; C2-C9-C11-C12 45° | 0.000
2: C1-C2-C3-C4 -62°; C1-C2-C9-S10 59°; C2-C9-S10-H25 -140°; C2-C9-C11-C12 50° | 0.030
3: C1-C2-C3-C4 -58°; C1-C2-C9-S10 62°; C2-C9-S10-H25 -137°; C2-C9-C11-C12 49° | 0.031
4: C1-C2-C3-C4 -67°; C1-C2-C9-S10 -176°; C2-C9-S10-H25 -42°; C2-C9-C11-C12 -45° | 0.089
5: C1-C2-C3-C4 -10°; C1-C2-C9-S10 -72°; C2-C9-S10-H25 -67°; C2-C9-C11-C12 44° | 0.129

**C[C@H](c1ccccc1)[C@@H](Sc1cnno1)[C@H](c1nnn[nH]1)N(C)C**

1: C1-C2-C3-C4 -34°; C1-C2-C9-S10 61°; C2-C9-S10-C11 75°; C9-S10-C11-C12 -149°; C2-C9-C16-C17 -180° | 0.000
2: C1-C2-C3-C4 -38°; C1-C2-C9-S10 70°; C2-C9-S10-C11 -145°; C9-S10-C11-C12 -144°; C2-C9-C16-C17 180° | 0.041
3: C1-C2-C3-C4 -22°; C1-C2-C9-S10 -68°; C2-C9-S10-C11 -83°; C9-S10-C11-C12 170°; C2-C9-C16-C17 -99° | 0.055
4: C1-C2-C3-C4 148°; C1-C2-C9-S10 -57°; C2-C9-S10-C11 -141°; C9-S10-C11-C12 -131°; C2-C9-C16-C17 -63° | 0.100
5: C1-C2-C3-C4 -16°; C1-C2-C9-S10 -76°; C2-C9-S10-C11 -150°; C9-S10-C11-C12 -138°; C2-C9-C16-C17 -179° | 0.129

**C[C@H](c1ccccc1)[C@]1(C(=O)NC(N)=O)CC[C@H](C#N)O1**

1: C1-C2-C3-C4 134°; C1-C2-C9-C10 -61°; C2-C9-C10-O11 -62°; C9-C10-N12-C13 179°; C10-N12-C13-N14 -2°; hydrogen bond N14-H···O11 1.93 Å | 0.000
2: C1-C2-C3-C4 142°; C1-C2-C9-C10 72°; C2-C9-C10-O11 -75°; C9-C10-N12-C13 -173°; C10-N12-C13-N14 -5°; hydrogen bond N14-H···O11 1.93 Å | 0.035
3: C1-C2-C3-C4 140°; C1-C2-C9-C10 73°; C2-C9-C10-O11 -72°; C9-C10-N12-C13 -176°; C10-N12-C13-N14 -2°; hydrogen bond N14-H···O11 1.92 Å | 0.135

**C[C@H](c1ccccc1)[C@]1(C(=O)NC(N)=O)CC[C@@H](C#N)O1**

1: C1-C2-C3-C4 135°; C1-C2-C9-C10 -59°; C2-C9-C10-O11 -64°; C9-C10-N12-C13 -178°; C10-N12-C13-N14 -3°; hydrogen bond N14-H···O11 1.93 Å | 0.000
2: C1-C2-C3-C4 -50°; C1-C2-C9-C10 -56°; C2-C9-C10-O11 -63°; C9-C10-N12-C13 -177°; C10-N12-C13-N14 -2°; hydrogen bond N14-H···O11 1.92 Å | 0.031
3: C1-C2-C3-C4 148°; C1-C2-C9-C10 74°; C2-C9-C10-O11 -78°; C9-C10-N12-C13 -171°; C10-N12-C13-N14 -8°; hydrogen bond N14-H···O11 1.93 Å | 0.098

**C[C@H](c1ccccc1)[C@@]1(C(=O)NC(N)=O)CC[C@H](C#N)O1**

1: C1-C2-C3-C4 -50°; C1-C2-C9-C10 -180°; C2-C9-C10-O11 72°; C9-C10-N12-C13 175°; C10-N12-C13-N14 5°; hydrogen bond N14-H···O11 1.93 Å | 0.000
2: C1-C2-C3-C4 -31°; C1-C2-C9-C10 -50°; C2-C9-C10-O11 90°; C9-C10-N12-C13 178°; C10-N12-C13-N14 -3°; hydrogen bond N14-H···O11 1.93 Å | 0.008
3: C1-C2-C3-C4 133°; C1-C2-C9-C10 176°; C2-C9-C10-O11 72°; C9-C10-N12-C13 171°; C10-N12-C13-N14 9°; hydrogen bond N14-H···O11 1.92 Å | 0.019
4: C1-C2-C3-C4 151°; C1-C2-C9-C10 -61°; C2-C9-C10-O11 85°; C9-C10-N12-C13 176°; C10-N12-C13-N14 -2°; hydrogen bond N14-H···O11 1.93 Å | 0.042
5: C1-C2-C3-C4 -46°; C1-C2-C9-C10 51°; C2-C9-C10-O11 78°; C9-C10-N12-C13 176°; C10-N12-C13-N14 2°; hydrogen bond N14-H···O11 1.93 Å | 0.098